## Bond lengths and angles, calculated (isolated molecules, atoms numbered as in the SMILES, hydrogens last)

### C=C[C@@H](N/C=C/S)C(F)(F)F

bond    length (Å)
C1=C2   1.329
C2-C3   1.510
C3-N4   1.436
N4-C5   1.379
C5=C6   1.342
C6-S7   1.761
C3-C8   1.523
C8-F9   1.331
C8-F10  1.340
C8-F11  1.336

angle       value (degrees)
C1-C2-C3    123.9
C2-C3-N4    116.1
C2-C3-C8    110.5
N4-C3-C8    107.6
C3-N4-C5    121.6
N4-C5-C6    126.8
C5-C6-S7    119.9
C3-C8-F9    111.8
C3-C8-F10   111.2
C3-C8-F11   111.1
F9-C8-F10   107.4
F9-C8-F11   107.5
F10-C8-F11  107.6

### CSc1ccc(C(=O)c2ccccc2)cc1

bond     length (Å)
C1-S2    1.795
S2-C3    1.753
C3:C4    1.399
C4:C5    1.385
C5:C6    1.398
C6-C7    1.489
C7=O8    1.219
C7-C9    1.494
C9:C10   1.396
C10:C11  1.387
C11:C12  1.393
C12:C13  1.390
C13:C14  1.391
C6:C15   1.394
C15:C16  1.387
C16:C3   1.397
C14:C9   1.395

angle      value (degrees)
C1-S2-C3   102.8
S2-C3-C4   116.4
S2-C3-C16  124.3
C4-C3-C16  119.2
C3-C4-C5   120.4
C4-C5-C6   120.5
C5-C6-C7   122.8
C5-C6-C15  118.8
C7-C6-C15  118.3
C6-C7-O8   120.4
C6-C7-C9   119.7
O8-C7-C9   119.9
C7-C9-C10  118.1
C7-C9-C14  122.2

### CCO[C@@]1(C)C[C@]2(NC(C)=O)CC[C@@H]([N+](=O)[O-])O[C@H]2S[C@H]1/C=N/O

bond     length (Å)
C1-C2    1.509
C2-O3    1.423
O3-C4    1.426
C4-C5    1.527
C4-C6    1.534
C6-C7    1.532
C7-N8    1.453
N8-C9    1.359
C9-C10   1.509
C9=O11   1.222
C7-C12   1.537
C12-C13  1.524
C13-C14  1.517
C14-N15  1.505
N15=O16  1.213
N15-O17  1.223
C14-O18  1.396
O18-C19  1.413
C19-S20  1.804
S20-C21  1.822
C21-C22  1.493
C22=N23  1.273
N23-O24  1.399
C21-C4   1.552
C19-C7   1.530

angle      value (degrees)
C1-C2-O3   106.9
C2-O3-C4   118.7
O3-C4-C5   113.1
O3-C4-C6   107.2
O3-C4-C21  109.8
C5-C4-C6   107.1
C5-C4-C21  108.8
C6-C4-C21  110.8
C4-C6-C7   117.5
C6-C7-N8   113.2
C6-C7-C12  110.1
C6-C7-C19  109.0
N8-C7-C12  110.2
N8-C7-C19  107.9

### O=C(O)[C@@H]1N[C@@H]1F

bond   length (Å)
O1=C2  1.202
C2-O3  1.343
C2-C4  1.487
C4-N5  1.479
N5-C6  1.424
C6-F7  1.356
C6-C4  1.482

angle     value (degrees)
O1-C2-O3  123.9
O1-C2-C4  124.7
O3-C2-C4  111.3
C2-C4-N5  116.5
C2-C4-C6  116.7
N5-C4-C6  57.5
C4-N5-C6  61.3
N5-C6-F7  118.5
N5-C6-C4  61.1
F7-C6-C4  117.9

### CCOc1c([C@@](C)(C#N)CO)c(CC)c(F)c2ccncc12

bond     length (Å)
C1-C2    1.506
C2-O3    1.440
O3-C4    1.378
C4:C5    1.384
C5-C6    1.543
C6-C7    1.539
C6-C8    1.475
C8#N9    1.157
C6-C10   1.558
C10-O11  1.400
C5:C12   1.446
C12-C13  1.514
C13-C14  1.531
C12:C15  1.370
C15-F16  1.346
C15:C17  1.404
C17:C18  1.411
C18:C19  1.370
C19:N20  1.360
N20:C21  1.313
C21:C22  1.419
C22:C4   1.422
C22:C17  1.403

angle      value (degrees)
C1-C2-O3   107.6
C2-O3-C4   113.4
O3-C4-C5   122.4
O3-C4-C22  115.3
C5-C4-C22  122.2
C4-C5-C6   123.6
C4-C5-C12  117.7
C6-C5-C12  118.6
C5-C6-C7   110.7
C5-C6-C8   108.2
C5-C6-C10  118.5
C7-C6-C8   110.9
C7-C6-C10  105.4
C8-C6-C10  102.9